Calculated positions (Å) and forces (eV/Å, ±0.009), distorted molecules. Atoms in the order of the SMILES, hydrogens last

CP(C)[C@@H]1C[C@H]1/C=C\C1CC1:

Energy above the relaxed shape: 7.39 eV

atom x y z Fx Fy Fz
C1 2.62 -0.65 0.87 8.35 4.04 0.24
P2 1.97 0.93 1.58 -1.54 -2.29 -0.55
C3 3.38 1.82 1.28 4.56 6.29 -1.45
C4 0.88 1.45 0.19 8.41 -3.09 -2.73
C5 -0.14 2.34 0.41 -2.57 4.62 -0.02
C6 -0.42 0.94 0.21 2.50 6.04 -15.93
C7 -0.97 0.46 -1.34 -1.62 -0.72 3.29
C8 -1.84 -0.62 -1.51 3.07 4.23 -0.43
C9 -2.14 -1.55 -0.55 -1.84 -0.80 7.50
C10 -3.72 -2.03 -0.48 8.73 1.50 -7.52
C11 -2.40 -2.93 -0.95 -1.38 -1.80 4.35
H12 3.57 -1.03 1.61 -2.78 0.94 -1.90
H13 2.00 -1.35 0.74 -4.78 -5.35 -0.46
H14 3.18 -0.55 -0.21 -1.33 0.29 2.52
H15 3.15 2.97 1.46 -0.05 -1.99 -0.34
H16 3.93 1.93 0.25 -1.57 -0.86 1.21
H17 4.30 1.82 1.91 -0.97 -1.02 0.30
H18 1.37 1.41 -0.92 -0.86 0.17 2.88
H19 -0.15 2.76 1.40 -0.61 0.21 0.11
H20 -0.27 2.99 -0.44 -0.59 0.37 0.37
H21 -0.79 0.45 0.80 -6.84 -9.70 12.38
H22 -0.81 1.23 -2.07 0.16 0.00 -0.51
H23 -2.30 -0.89 -2.41 -0.22 0.34 -1.82
H24 -1.78 -1.29 0.61 -0.57 -1.07 -3.27
H25 -4.17 -1.72 -1.35 -1.46 0.75 -1.36
H26 -4.20 -2.38 0.23 -3.84 -2.75 6.70
H27 -2.21 -3.81 -0.12 -0.23 2.35 -2.64
H28 -2.20 -3.10 -1.97 -0.15 -0.69 -0.94

Bond to hydrogen, length, relaxed length, force on H away from its neighbour:
C1–H12 1.26 1.09 -3.49
C1–H13 0.94 1.09 7.17
C1–H14 1.22 1.09 -2.82
C3–H15 1.19 1.10 -1.97
C3–H16 1.17 1.09 -1.88
C3–H17 1.12 1.09 -0.63
C4–H18 1.21 1.10 -2.99
C5–H19 1.08 1.09 0.19
C5–H20 1.08 1.08 0.00
C6–H21 0.85 1.08 17.13
C7–H22 1.07 1.09 0.37
C8–H23 1.05 1.09 1.57
C9–H24 1.24 1.08 -3.44
C10–H25 1.03 1.08 2.02
C10–H26 0.93 1.09 8.17
C11–H27 1.22 1.07 -3.51
C11–H28 1.05 1.08 0.99

C=C(C#CC)/C=C\C(F)F:

Energy above the relaxed shape: 0.28 eV

atom x y z Fx Fy Fz
C1 2.60 -0.09 0.96 -0.88 -1.65 -1.24
C2 1.38 -0.26 0.38 1.22 -0.73 -0.42
C3 0.31 0.56 0.76 -0.40 0.18 -0.07
C4 -0.63 1.26 1.08 0.39 0.00 -0.07
C5 -1.73 2.10 1.46 -1.78 0.02 1.24
C6 1.25 -1.34 -0.63 -2.73 0.81 -0.85
C7 0.20 -1.63 -1.48 1.20 2.00 2.02
C8 -1.07 -0.82 -1.63 -0.22 -1.45 -0.27
F9 -1.40 -0.81 -2.97 0.18 0.24 0.43
F10 -2.11 -1.50 -1.02 0.40 0.48 -0.14
H11 3.41 -0.78 0.74 -0.02 0.23 -0.06
H12 2.72 0.62 1.71 0.37 1.29 1.21
H13 -1.50 3.17 1.41 0.01 -0.43 -0.03
H14 -2.04 1.85 2.53 0.42 0.42 -1.47
H15 -2.61 1.89 0.81 0.68 0.24 0.50
H16 2.08 -1.96 -0.70 1.13 -0.88 -0.04
H17 0.29 -2.46 -2.12 -0.03 -0.81 -0.69
H18 -1.05 0.19 -1.26 0.05 0.04 -0.03

Bond to hydrogen, length, relaxed length, force on H away from its neighbour:
C1–H11 1.09 1.08 -0.15
C1–H12 1.04 1.08 1.80
C5–H13 1.10 1.09 -0.42
C5–H14 1.14 1.09 -1.58
C5–H15 1.11 1.09 -0.87
C6–H16 1.04 1.09 1.43
C7–H17 1.05 1.08 1.06
C8–H18 1.08 1.09 0.03